One bond to hydrogen stretched or pressed, calculated positions (Å) and forces (eV/Å, ±0.009). Atoms in the order of the SMILES, hydrogens last

molecule                         bond    relaxed length (Å)  length (Å)  force on H, away from its neighbour (eV/Å)  energy above the relaxed shape (eV)
COc1ccc([C@H](O)[C@H](O)CSC)cc1  O8–H22  0.963               0.886       5.101                                       0.179
O=CC(=O)CCC(=O)CC(=O)O           C2–H13  1.100               1.431       -4.057                                      0.921
CCCC(=O)SCBr                     C1–H10  1.089               1.198       -2.662                                      0.161

COc1ccc([C@H](O)[C@H](O)CSC)cc1

atom  x (Å)   y (Å)   z (Å)   Fx (eV/Å)  Fy (eV/Å)  Fz (eV/Å)
C1    -0.038  -3.236  3.713   0.004      0.019      0.017
O2    0.260   -1.855  3.641   -0.013     -0.009     -0.023
C3    -0.204  -1.184  2.552   0.022      0.010      0.018
C4    -0.954  -1.758  1.532   -0.008     -0.012     0.008
C5    -1.372  -0.974  0.456   -0.005     0.014      -0.017
C6    -1.055  0.375   0.386   -0.002     -0.013     0.013
C7    -1.442  1.218   -0.796  0.003      -0.020     0.084
O8    -2.431  0.555   -1.555  0.565      -2.574     4.242
C9    -0.234  1.536   -1.683  -0.037     -0.004     -0.048
O10   -0.748  2.307   -2.757  -0.001     -0.016     0.031
C11   0.457   0.276   -2.189  0.014      0.022      -0.004
S12   1.671   0.613   -3.483  0.001      -0.001     0.007
C13   2.924   1.476   -2.517  -0.002     0.003      -0.006
C14   -0.314  0.941   1.428   0.017      -0.009     0.023
C15   0.113   0.176   2.498   -0.021     -0.005     -0.032
H16   0.422   -3.593  4.628   -0.001     -0.001     0.006
H17   -1.114  -3.406  3.756   -0.012     0.000      -0.001
H18   0.380   -3.774  2.861   0.007      -0.005     -0.013
H19   -1.224  -2.802  1.558   0.004      -0.004     0.000
H20   -1.960  -1.417  -0.335  0.010      0.003      0.009
H21   -1.831  2.180   -0.441  0.000      -0.021     -0.009
H22   -2.509  1.025   -2.302  -0.567     2.636      -4.332
H23   0.471   2.132   -1.094  0.013      -0.001     0.017
H24   -0.107  2.241   -3.477  0.003      0.002      -0.009
H25   0.939   -0.252  -1.368  0.006      -0.010     0.012
H26   -0.279  -0.388  -2.640  -0.008     -0.013     -0.009
H27   3.753   1.681   -3.190  -0.001     -0.004     0.006
H28   2.550   2.418   -2.124  0.003      -0.002     -0.001
H29   3.274   0.845   -1.703  -0.003     0.001      -0.002
H30   -0.074  1.996   1.404   0.001      0.008      0.001
H31   0.683   0.608   3.307   0.006      0.004      0.009

O=CC(=O)CCC(=O)CC(=O)O

atom  x (Å)   y (Å)   z (Å)   Fx (eV/Å)  Fy (eV/Å)  Fz (eV/Å)
O1    1.704   -3.820  0.766   -0.296     0.700      0.838
C2    1.295   -2.983  1.531   1.323      -0.865     2.751
C3    0.364   -1.864  1.085   -0.124     0.314      0.560
O4    -0.060  -1.099  1.923   0.053      -0.108     -0.200
C5    0.018   -1.790  -0.375  0.043      -0.083     -0.063
C6    -0.825  -0.568  -0.675  0.007      0.010      0.012
C7    -0.074  0.717   -0.434  0.001      -0.002     -0.003
O8    1.141   0.734   -0.351  -0.011     -0.010     -0.006
C9    -0.911  1.961   -0.291  0.004      0.001      0.009
C10   -0.262  3.309   -0.586  0.022      -0.011     -0.003
O11   -0.933  4.262   -0.863  -0.018     0.020      -0.006
O12   1.065   3.376   -0.482  -0.006     -0.019     0.008
H13   1.624   -2.958  2.923   -1.009     0.030      -3.931
H14   0.947   -1.790  -0.944  0.000      0.009      0.005
H15   -0.501  -2.711  -0.647  0.004      0.010      0.011
H16   -1.736  -0.555  -0.077  -0.002     0.000      0.004
H17   -1.137  -0.561  -1.723  0.010      -0.012     0.018
H18   -1.820  1.888   -0.884  -0.002     0.004      0.000
H19   -1.232  1.985   0.756   -0.002     -0.001     0.000
H20   1.412   2.475   -0.332  0.000      0.016      0.000

CCCC(=O)SCBr

atom  x (Å)   y (Å)   z (Å)   Fx (eV/Å)  Fy (eV/Å)  Fz (eV/Å)
C1    1.176   1.152   -1.720  0.643      0.265      -2.276
C2    -0.341  1.110   -1.612  0.009      -0.002     -0.112
C3    -0.812  0.960   -0.171  0.035      -0.006     0.040
C4    -0.447  -0.386  0.409   -0.004     0.037      -0.011
O5    -0.449  -1.416  -0.212  0.004      -0.032     -0.008
S6    -0.026  -0.304  2.144   -0.001     0.007      0.012
C7    0.159   -2.045  2.462   0.009      -0.013     0.005
Br8   -1.501  -2.928  2.957   -0.004     -0.002     0.003
H9    1.584   1.988   -1.151  0.031      0.020      -0.086
H10   1.524   1.279   -2.859  -0.756     -0.285     2.536
H11   1.621   0.234   -1.338  0.032      -0.007     -0.094
H12   -0.735  0.279   -2.196  0.003      0.008      0.005
H13   -0.771  2.025   -2.022  0.008      -0.002     0.003
H14   -0.406  1.750   0.464   -0.004     -0.002     0.000
H15   -1.901  1.027   -0.107  0.001      0.003      -0.011
H16   0.509   -2.535  1.559   0.001      0.011      0.004
H17   0.844   -2.177  3.291   -0.006     0.000      -0.010